Deprotonation enthalpies of C#CCOC(=O)C(N)C#C, calculated (gas phase, 298.15 K, from a machine-learned potential, ±2 kJ/mol)

ion formed: atom, deprotonation enthalpy (kJ/mol)
- C#CCOC(=O)[C-](N)C#C: C, 1464
- [C-]#CCOC(=O)C(N)C#C: C, 1543
- [C-]#CC(N)C(=O)OCC#C: C, 1544
- C#CCOC(=O)C([NH-])C#C: N, 1581